# Tautomeric equilibria, calculated (isolated molecules, 298.15 K, ±1.5 to 4 kJ/mol)

tautomer A	tautomer B	ΔH (A to B) (kJ/mol)	ΔG (A to B) (kJ/mol)
O=C1OC(c2ccccc2)CC1Br	OC1=C(Br)CC(c2ccccc2)O1	100.1	98.8
CC(=O)CCCC(C)=O	C=C(O)CCC=C(C)O	86.8	91.4
CC(=O)CCCC(C)=O	C=C(O)CCCC(C)=O	47.3	52.2
CC(=O)CCCC(C)=O	CC(=O)CCC=C(C)O	30.4	32.7
CC(=O)CCCC(C)=O	C=C(O)CCCC(=C)O	99.6	104.3
CC(=O)CCCCCC(=O)O	CC(O)=CCCCCC(=O)O	43.2	45.6
CC(=O)CCCCCC(=O)O	CC(=O)CCCCC=C(O)O	97.5	101.6
CC(=O)CCCCCC(=O)O	C=C(O)CCCCC=C(O)O	158.0	160.7
CC(=O)CCCCCC(=O)O	C=C(O)CCCCCC(=O)O	55.2	55.7
CC(=O)Nc1cnccc1-c1ccccc1	CC(O)=Nc1cnccc1-c1ccccc1	38.0	41.9
CC(=O)Nc1cnccc1-c1ccccc1	C=C(O)Nc1cnccc1-c1ccccc1	95.2	99.4
CCc1cc(C)cc(C(=NO)C(Oc2cn[nH]c2)SC)c1NO	CCc1cc(C)cc(C(N=O)C(Oc2cn[nH]c2)SC)c1NO	68.7	66.6
CCc1cc(C)cc(C(=NO)C(Oc2cn[nH]c2)SC)c1NO	CCC1=CC(C)=CC(=C(NO)C(Oc2cn[nH]c2)SC)C1N=O	169.2	165.2
CCc1cc(C)cc(C(=NO)C(Oc2cn[nH]c2)SC)c1NO	CCC1=C(N=O)C(=C(NO)C(Oc2cn[nH]c2)SC)CC(C)=C1	165.1	165.1
CCc1cc(C)cc(C(=NO)C(Oc2cn[nH]c2)SC)c1NO	CCC1C=C(C)C=C(C(=NO)C(Oc2cn[nH]c2)SC)C1=NO	49.5	51.7
CCC(N)CCC(=O)O	CCC(N)CC=C(O)O	79.8	81.2
N#CC1CC(O)OC1=O	N#CC1=C(O)OC(O)C1	63.0	62.4
C[Si](C)(C)CCC(=O)O	C[Si](C)(C)CC=C(O)O	104.0	103.6
CC(=O)CC1CCC(C2CCC2)C1	C=C(O)CC1CCC(C2CCC2)C1	48.8	50.0
CC(=O)CC1CCC(C2CCC2)C1	CC(O)=CC1CCC(C2CCC2)C1	47.2	49.8
CS(=O)(=O)C1CCOC1=O	CS(=O)(=O)C1=C(O)OCC1	63.4	63.7
CN(CF)C(=O)CBr	CN(CF)C(O)=CBr	81.4	84.0
CN(C)C1CCCC([N+](=O)[O-])O1	CN(C)C1CCCC(=[N+]([O-])O)O1	58.6	56.6